Distorted molecules, calculated positions (bohr) and forces (hartree/bohr, ±0.00018). Atoms in the order of the SMILES, hydrogens last

CN(C)CNC(=O)CCc1ccccc1

Energy above the relaxed shape: 0.0903 hartree

C1: at (-2.736, -1.202, -2.438); force (0.0861, -0.0157, 0.0363)
N2: at (-1.049, -2.838, -3.954); force (-0.0638, -0.0338, 0.0206)
C3: at (-2.411, -3.528, -6.245); force (0.0099, 0.0128, -0.0226)
C4: at (1.345, -1.896, -4.365); force (0.0013, 0.0901, -0.0155)
N5: at (2.836, -1.664, -2.097); force (-0.0161, -0.0962, 0.0029)
C6: at (3.546, 0.348, -0.980); force (0.0226, 0.1594, -0.0010)
O7: at (3.319, 2.560, -2.074); force (0.0093, -0.0706, 0.0408)
C8: at (4.821, 0.245, 1.752); force (-0.0387, -0.0024, -0.0749)
C9: at (3.806, 2.233, 3.330); force (-0.0332, 0.0216, 0.0555)
C10: at (0.956, 1.921, 3.827); force (-0.0161, 0.0786, -0.0659)
C11: at (-0.163, 0.102, 5.255); force (-0.0149, 0.0196, -0.0145)
C12: at (-2.777, -0.128, 5.490); force (0.0252, 0.0516, -0.0469)
C13: at (-4.204, 1.604, 4.084); force (-0.0604, -0.0469, 0.0572)
C14: at (-3.213, 3.554, 2.760); force (-0.0047, -0.0024, -0.0150)
C15: at (-0.695, 3.797, 2.431); force (0.0321, -0.0628, 0.0541)
H16: at (-4.315, -2.160, -1.799); force (-0.0413, -0.0147, -0.0059)
H17: at (-2.834, 0.596, -3.287); force (-0.0163, 0.0251, -0.0102)
H18: at (-1.715, -0.999, -0.574); force (-0.0074, 0.0092, -0.0174)
H19: at (-2.731, -1.776, -7.451); force (0.0015, -0.0144, 0.0088)
H20: at (-1.219, -4.831, -7.479); force (-0.0218, 0.0095, 0.0193)
H21: at (-4.338, -4.208, -5.715); force (0.0214, -0.0036, -0.0080)
H22: at (2.167, -3.018, -5.802); force (0.0191, -0.0088, -0.0112)
H23: at (1.179, 0.260, -5.022); force (0.0115, -0.0396, 0.0040)
H24: at (2.837, -3.206, -0.925); force (-0.0007, 0.0032, -0.0138)
H25: at (4.418, -1.571, 2.375); force (-0.0002, -0.0347, 0.0228)
H26: at (6.717, 0.543, 1.415); force (0.0447, -0.0005, -0.0058)
H27: at (4.153, 4.140, 2.611); force (-0.0002, -0.0075, -0.0036)
H28: at (4.692, 2.149, 5.221); force (0.0028, 0.0005, -0.0072)
H29: at (1.128, -1.033, 6.119); force (0.0265, -0.0399, 0.0313)
H30: at (-3.514, -1.497, 6.616); force (-0.0254, -0.0357, 0.0279)
H31: at (-6.348, 1.457, 4.375); force (0.0335, 0.0041, -0.0105)
H32: at (-4.541, 4.648, 1.778); force (-0.0113, 0.0226, -0.0122)
H33: at (-0.064, 5.254, 1.292); force (0.0249, 0.0223, -0.0195)

FC(F)c1ccc(Cl)cc1

Energy above the relaxed shape: 0.0314 hartree

F1: at (-2.010, 1.083, -5.187); force (0.0003, -0.0003, 0.0006)
C2: at (-0.978, -0.945, -3.997); force (-0.0010, -0.0001, -0.0014)
F3: at (-2.696, -2.850, -4.095); force (0.0005, 0.0005, 0.0004)
C4: at (-0.350, -0.305, -1.308); force (0.0004, 0.0007, 0.0008)
C5: at (-0.421, -2.172, 0.541); force (0.0000, 0.0019, -0.0027)
C6: at (0.247, -1.610, 3.015); force (0.0046, 0.0025, 0.0185)
C7: at (0.992, 0.834, 3.613); force (0.0095, 0.0081, 0.0348)
Cl8: at (2.004, 1.685, 7.306); force (-0.0186, -0.0156, -0.0676)
C9: at (1.070, 2.720, 1.791); force (0.0050, 0.0056, 0.0163)
C10: at (0.398, 2.136, -0.680); force (-0.0008, -0.0031, -0.0003)
H11: at (0.657, -1.534, -5.100); force (0.0003, -0.0001, 0.0001)
H12: at (-1.018, -4.062, 0.056); force (0.0001, -0.0001, 0.0008)
H13: at (0.189, -3.039, 4.469); force (-0.0003, -0.0006, -0.0005)
H14: at (1.645, 4.609, 2.302); force (-0.0002, 0.0002, -0.0007)
H15: at (0.436, 3.591, -2.112); force (0.0002, 0.0003, 0.0008)

CC/C=C\CCl

Energy above the relaxed shape: 0.0055 hartree

C1: at (-2.558, -2.117, 2.265); force (0.0105, -0.0316, -0.0599)
C2: at (0.161, -1.704, 1.388); force (0.0003, -0.0006, -0.0019)
C3: at (0.784, 1.051, 1.276); force (-0.0001, 0.0005, 0.0002)
C4: at (1.383, 2.434, -0.751); force (0.0000, -0.0003, 0.0002)
C5: at (1.640, 1.475, -3.379); force (0.0000, 0.0000, 0.0002)
Cl6: at (-0.838, 2.730, -5.345); force (0.0000, -0.0001, -0.0001)
H7: at (-3.885, -1.344, 0.895); force (0.0003, -0.0006, -0.0012)
H8: at (-2.962, -4.121, 2.501); force (0.0002, -0.0005, -0.0015)
H9: at (-2.867, -1.257, 3.923); force (-0.0115, 0.0330, 0.0637)
H10: at (0.448, -2.612, -0.437); force (0.0003, 0.0001, 0.0003)
H11: at (1.448, -2.621, 2.716); force (0.0001, -0.0001, 0.0002)
H12: at (0.668, 2.037, 3.071); force (0.0000, 0.0000, -0.0001)
H13: at (1.704, 4.440, -0.515); force (0.0000, 0.0002, 0.0000)
H14: at (3.393, 2.100, -4.242); force (0.0001, 0.0000, -0.0002)
H15: at (1.506, -0.563, -3.511); force (0.0000, 0.0000, 0.0000)

C=CCCCON=O

Energy above the relaxed shape: 0.1094 hartree

C1: at (-3.808, -0.109, -2.629); force (0.1363, 0.0135, -0.0651)
C2: at (-0.998, -0.747, -2.937); force (-0.2182, -0.0464, 0.2347)
C3: at (0.146, -2.362, -0.729); force (0.0833, 0.0269, -0.0949)
C4: at (2.701, -1.012, 0.042); force (-0.0440, 0.0060, 0.0069)
C5: at (2.000, 1.520, 1.202); force (0.0733, -0.0225, 0.0860)
O6: at (0.811, 1.335, 3.789); force (0.0027, 0.0062, -0.0642)
N7: at (-1.659, 2.655, 3.544); force (0.0477, -0.0206, -0.0097)
O8: at (-2.660, 2.143, 5.375); force (-0.0582, 0.0082, 0.0439)
H9: at (-4.486, 1.233, -4.216); force (-0.0018, -0.0284, 0.0367)
H10: at (-4.496, -0.437, -0.790); force (-0.0203, 0.0008, 0.0118)
H11: at (-0.277, -0.485, -4.455); force (0.0991, 0.0335, -0.1873)
H12: at (-0.986, -2.394, 0.776); force (-0.0486, -0.0050, 0.0574)
H13: at (0.719, -4.258, -1.358); force (-0.0115, 0.0029, 0.0004)
H14: at (3.823, -0.480, -1.554); force (0.0053, -0.0033, -0.0172)
H15: at (3.909, -2.172, 1.234); force (-0.0044, 0.0030, 0.0063)
H16: at (3.807, 2.441, 1.742); force (-0.0071, -0.0004, -0.0099)
H17: at (0.983, 2.807, 0.198); force (-0.0336, 0.0257, -0.0357)

C#CC[C@H](O)[C@H](O)Cc1ccncc1

Energy above the relaxed shape: 0.0076 hartree

C1: at (-3.894, 5.566, -2.561); force (0.0000, -0.0001, 0.0001)
C2: at (-3.585, 4.967, -0.384); force (-0.0002, 0.0003, -0.0006)
C3: at (-3.193, 4.187, 2.234); force (0.0015, -0.0004, -0.0008)
C4: at (-3.460, 1.346, 2.608); force (-0.0005, -0.0071, 0.0010)
O5: at (-2.847, 0.875, 5.163); force (0.0001, -0.0010, 0.0006)
C6: at (-1.801, -0.224, 0.854); force (0.0064, -0.0144, -0.0046)
O7: at (-2.140, -2.847, 1.573); force (-0.0647, 0.0754, 0.0584)
C8: at (0.999, 0.475, 0.985); force (-0.0001, 0.0002, 0.0003)
C9: at (2.538, -1.240, -0.669); force (-0.0002, 0.0006, -0.0001)
C10: at (3.725, -3.388, 0.276); force (0.0006, -0.0003, 0.0002)
C11: at (5.027, -4.972, -1.372); force (0.0000, 0.0003, 0.0007)
N12: at (5.224, -4.560, -3.850); force (-0.0002, 0.0000, -0.0005)
C13: at (4.084, -2.492, -4.747); force (0.0002, 0.0001, -0.0001)
C14: at (2.736, -0.804, -3.259); force (0.0002, -0.0003, 0.0000)
H15: at (-4.182, 6.121, -4.468); force (0.0000, -0.0001, 0.0004)
H16: at (-1.320, 4.769, 2.870); force (-0.0003, -0.0001, -0.0002)
H17: at (-4.554, 5.127, 3.458); force (-0.0003, -0.0004, 0.0001)
H18: at (-5.416, 0.794, 2.228); force (-0.0007, 0.0002, 0.0002)
H19: at (-2.823, -0.934, 5.356); force (0.0000, 0.0003, 0.0002)
H20: at (-2.473, 0.032, -1.083); force (-0.0001, 0.0004, 0.0004)
H21: at (-1.160, -3.859, 0.672); force (0.0586, -0.0544, -0.0551)
H22: at (1.225, 2.418, 0.342); force (0.0002, 0.0006, 0.0000)
H23: at (1.626, 0.358, 2.945); force (-0.0002, -0.0001, -0.0003)
H24: at (3.658, -3.820, 2.274); force (-0.0002, 0.0000, -0.0001)
H25: at (5.960, -6.648, -0.663); force (0.0000, 0.0000, 0.0001)
H26: at (4.266, -2.173, -6.759); force (-0.0001, 0.0001, -0.0001)
H27: at (1.860, 0.838, -4.106); force (-0.0001, 0.0001, -0.0001)

COC(=O)[C@H]1NC(=O)[C@H]1Br

Energy above the relaxed shape: 0.0133 hartree

C1: at (-1.898, 3.933, 3.081); force (-0.0258, 0.0059, 0.0105)
O2: at (-1.225, 1.387, 2.513); force (0.0137, 0.0025, 0.0606)
C3: at (-1.268, 0.696, 0.214); force (-0.0101, 0.0337, -0.0816)
O4: at (-2.014, 2.060, -1.528); force (0.0078, -0.0227, 0.0218)
C5: at (-0.189, -1.859, -0.226); force (-0.0096, -0.0304, 0.0250)
N6: at (-0.383, -2.819, -2.780); force (0.0196, -0.0027, 0.0060)
C7: at (2.228, -2.893, -3.225); force (-0.0178, 0.0128, -0.0268)
O8: at (3.423, -3.220, -5.146); force (-0.0075, -0.0015, 0.0270)
C9: at (2.740, -2.078, -0.445); force (-0.0163, -0.0208, -0.0175)
Br10: at (4.660, 0.817, -0.108); force (0.0148, 0.0211, 0.0034)
H11: at (-0.718, 5.302, 2.108); force (0.0009, -0.0041, -0.0013)
H12: at (-1.845, 4.200, 5.154); force (0.0076, -0.0073, -0.0134)
H13: at (-3.885, 4.150, 2.531); force (0.0069, 0.0059, -0.0027)
H14: at (-0.985, -3.152, 1.292); force (0.0094, 0.0118, -0.0180)
H15: at (-1.882, -2.743, -3.949); force (0.0028, 0.0003, -0.0026)
H16: at (3.542, -3.599, 0.621); force (0.0038, -0.0046, 0.0097)

[N-]=[N+]=N/C=C\Cc1ccccc1

Energy above the relaxed shape: 0.0634 hartree

N1: at (4.612, 6.997, 5.771); force (-0.0077, -0.0245, -0.0330)
N2: at (4.163, 5.414, 4.334); force (0.0133, 0.0412, 0.0565)
N3: at (3.695, 3.710, 2.883); force (-0.0042, -0.0190, -0.0232)
C4: at (3.013, 1.406, 3.994); force (-0.0207, -0.0723, 0.0189)
C5: at (2.439, -0.793, 2.648); force (0.0462, 0.1428, -0.0573)
C6: at (2.545, -0.683, -0.286); force (-0.0269, -0.0808, 0.0410)
C7: at (-0.120, -1.031, -1.369); force (0.0311, 0.0303, 0.0133)
C8: at (-1.926, 0.933, -1.133); force (0.0610, 0.0414, 0.0535)
C9: at (-4.241, 0.706, -2.087); force (-0.0706, 0.0160, -0.0157)
C10: at (-4.950, -1.470, -3.410); force (0.0217, -0.0365, -0.0117)
C11: at (-3.190, -3.502, -3.714); force (0.0220, 0.0670, 0.0333)
C12: at (-0.592, -3.158, -2.659); force (-0.1341, 0.0229, -0.0292)
H13: at (2.892, 1.179, 6.129); force (0.0037, 0.0158, -0.0281)
H14: at (1.755, -2.314, 3.441); force (-0.0299, -0.0764, 0.0478)
H15: at (3.235, 1.051, -0.748); force (0.0282, 0.0433, -0.0209)
H16: at (3.717, -2.421, -0.869); force (-0.0117, 0.0340, 0.0011)
H17: at (-1.277, 2.725, 0.098); force (-0.0183, -0.0426, -0.0323)
H18: at (-5.825, 2.156, -1.892); force (0.0314, -0.0155, 0.0006)
H19: at (-6.836, -1.562, -4.253); force (0.0081, -0.0031, 0.0047)
H20: at (-3.748, -5.095, -4.738); force (-0.0026, -0.0238, -0.0123)
H21: at (0.543, -4.620, -2.884); force (0.0602, -0.0601, -0.0072)

CC(=O)O[C@H](CC(F)(F)F)[C@@H]1CO1

Energy above the relaxed shape: 0.2135 hartree

C1: at (-0.729, -4.479, -3.677); force (0.1060, 0.0737, -0.2505)
C2: at (0.513, -2.324, -2.552); force (0.1412, -0.0917, 0.0193)
O3: at (2.858, -2.236, -2.099); force (-0.0439, 0.0137, -0.0333)
O4: at (-1.074, -1.225, -1.298); force (-0.0612, 0.1228, 0.1005)
C5: at (0.181, 0.813, 0.640); force (-0.0391, -0.0295, -0.0175)
C6: at (-1.659, 1.059, 2.860); force (-0.0400, 0.0769, -0.0978)
C7: at (-1.931, -1.164, 4.277); force (0.0697, 0.0123, 0.1645)
F8: at (-3.198, -0.572, 6.455); force (-0.0241, -0.0021, -0.0156)
F9: at (-2.630, -3.386, 3.694); force (0.0028, -0.0119, -0.0329)
F10: at (0.619, -1.178, 5.548); force (-0.0210, -0.0299, -0.0323)
C11: at (0.518, 3.115, -0.879); force (-0.1824, -0.0032, 0.0335)
C12: at (2.714, 4.027, -1.627); force (0.1488, -0.0013, -0.0601)
O13: at (1.722, 5.122, 0.571); force (0.0001, -0.0019, -0.0003)
H14: at (-1.571, -5.746, -2.769); force (-0.0738, -0.0982, 0.0840)
H15: at (-1.833, -3.600, -5.496); force (0.0089, -0.0261, 0.0501)
H16: at (1.025, -5.627, -5.324); force (-0.0500, 0.0299, 0.0600)
H17: at (1.943, 0.130, 1.300); force (0.0148, -0.0147, 0.0013)
H18: at (-3.718, 1.422, 2.160); force (0.0347, 0.0032, 0.0027)
H19: at (-0.965, 2.919, 3.796); force (-0.0154, -0.0447, 0.0016)
H20: at (-1.564, 3.777, -1.662); force (0.0589, -0.0143, 0.0105)
H21: at (4.433, 2.705, -1.520); force (-0.0243, 0.0200, 0.0125)
H22: at (3.002, 5.055, -3.357); force (-0.0106, 0.0170, 0.0000)